## Calculated molecules in contact (isolated molecules, best geometry found, against the relaxed molecules far apart, machine-learned potential, ±0.1 kcal/mol)

pair: interaction energy (kcal/mol) | closest contact
- COCCN=O with ammonia, N: -2.8 | O···H 2.23 Å
- ammonium, [NH4+] with hydrogen bromide, Br: -8.5 | H···Br 2.36 Å
- CSCSC with water, O: -3.5 | S···H 2.41 Å
- benzene, c1ccccc1 with sulfur dioxide, O=S=O: -4.2 | C···S 3.33 Å
- bromide, [Br-] with butane, CCCC: -6.0 | Br···H 3.01 Å
- CP(C)C1=CC1 with fluoromethane, CF: -3.0 | H···F 2.51 Å
- CO[SiH2]C(N)=O with methane, C: -1.6 | H···H 2.25 Å
- F[C@@H](S)Cl with hydrogen bromide, Br: -3.0 | F···H 2.29 Å
- pyrrole, c1cc[nH]c1 with urea, NC(N)=O: -9.2 | H···O 1.93 Å
- C#[N+][O-] with methanol, CO: -6.0 | H···O 1.96 Å
- chloroform, ClC(Cl)Cl with cyclopentadiene, C1=CCC=C1: -4.9 | H···H 2.48 Å
- CC#CC(=O)O with hydrogen bromide, Br: -5.7 | O···H 1.96 Å